# Bonds broken and formed, computed (gas phase, 298.15 K, bond dissociation enthalpies in kcal/mol, ±0.5 kcal/mol)

CNCc1nc[nH]n1 + BrBr → BrCc1nc[nH]n1 + CNBr; broken C-N in CNCc1nc[nH]n1 73.6, Br-Br in BrBr 46.0; formed C-Br in BrCc1nc[nH]n1 59.9, N-Br in CNBr 49.5; ΔH 119.6 - 109.4 = 10.2 kcal/mol